Enthalpies of homolysis (computed, isolated molecules, 298.15 K, from a machine-learned potential, ±0.02 eV)

FC(F)(F)C1CCC(C(F)(F)F)CC1

| bond | radicals formed | enthalpy of homolysis (eV) |
| --- | --- | --- |
| C-F | fluorine atom, [F] + F[C](F)C1CCC(C(F)(F)F)CC1 | 5.539 |
| C-C | F[C](F)F + FC(F)(F)C1CC[CH]CC1 | 4.363 |
| C-H | FC(F)(F)[C]1CCC(C(F)(F)F)CC1 + hydrogen atom, [H] | 4.337 |
| C-H | FC(F)(F)C1[CH]CC(C(F)(F)F)CC1 + hydrogen atom, [H] | 4.348 |

FC(F)(F)C1CCC(Cl)CC1

| bond | radicals formed | enthalpy of homolysis (eV) |
| --- | --- | --- |
| C-F | fluorine atom, [F] + F[C](F)C1CCC(Cl)CC1 | 5.539 |
| C-C | F[C](F)F + ClC1CC[CH]CC1 | 4.364 |
| C-Cl | FC(F)(F)C1CC[CH]CC1 + chlorine atom, [Cl] | 3.721 |
| C-H | FC(F)(F)[C]1CCC(Cl)CC1 + hydrogen atom, [H] | 4.319 |
| C-H | FC(F)(F)C1[CH]CC(Cl)CC1 + hydrogen atom, [H] | 4.339 |
| C-H | FC(F)(F)C1C[CH]C(Cl)CC1 + hydrogen atom, [H] | 4.273 |
| C-H | FC(F)(F)C1CC[C](Cl)CC1 + hydrogen atom, [H] | 4.195 |

FC(F)(F)C1CCC(S)CC1

| bond | radicals formed | enthalpy of homolysis (eV) |
| --- | --- | --- |
| C-F | fluorine atom, [F] + F[C](F)C1CCC(S)CC1 | 5.541 |
| C-C | F[C](F)F + SC1CC[CH]CC1 | 4.370 |
| C-S | FC(F)(F)C1CC[CH]CC1 + sulfanyl radical, [SH] | 3.245 |
| C-H | FC(F)(F)[C]1CCC(S)CC1 + hydrogen atom, [H] | 4.329 |
| C-H | FC(F)(F)C1[CH]CC(S)CC1 + hydrogen atom, [H] | 4.336 |
| C-H | FC(F)(F)C1C[CH]C(S)CC1 + hydrogen atom, [H] | 4.291 |
| C-H | FC(F)(F)C1CC[C](S)CC1 + hydrogen atom, [H] | 4.048 |
| S-H | FC(F)(F)C1CCC([S])CC1 + hydrogen atom, [H] | 3.803 |

FC(F)(F)C1CCC(c2ccc(Cl)cc2)CC1

| bond | radicals formed | enthalpy of homolysis (eV) |
| --- | --- | --- |
| C-F | fluorine atom, [F] + F[C](F)C1CCC(c2ccc(Cl)cc2)CC1 | 5.542 |
| C-C | F[C](F)F + Clc1ccc(C2CC[CH]CC2)cc1 | 4.376 |
| C-C | FC(F)(F)C1CC[CH]CC1 + Clc1cc[c]cc1 | 4.459 |
| C-Cl | FC(F)(F)C1CCC(c2cc[c]cc2)CC1 + chlorine atom, [Cl] | 4.215 |
| C-H | FC(F)(F)[C]1CCC(c2ccc(Cl)cc2)CC1 + hydrogen atom, [H] | 4.326 |
| C-H | FC(F)(F)C1[CH]CC(c2ccc(Cl)cc2)CC1 + hydrogen atom, [H] | 4.335 |
| C-H | FC(F)(F)C1C[CH]C(c2ccc(Cl)cc2)CC1 + hydrogen atom, [H] | 4.302 |
| C-H | FC(F)(F)C1CC[C](c2ccc(Cl)cc2)CC1 + hydrogen atom, [H] | 3.843 |
| C-H | FC(F)(F)C1CCC(c2[c]cc(Cl)cc2)CC1 + hydrogen atom, [H] | 4.859 |
| C-H | FC(F)(F)C1CCC(c2c[c]c(Cl)cc2)CC1 + hydrogen atom, [H] | 4.956 |

trifluoromethylcyclohexane, FC(F)(F)C1CCCCC1

| bond | radicals formed | enthalpy of homolysis (eV) |
| --- | --- | --- |
| C-F | fluorine atom, [F] + F[C](F)C1CCCCC1 | 5.550 |
| C-C | F[C](F)F + [CH]1CCCCC1 | 4.391 |
| C-H | FC(F)(F)[C]1CCCCC1 + hydrogen atom, [H] | 4.319 |
| C-H | FC(F)(F)C1[CH]CCCC1 + hydrogen atom, [H] | 4.336 |
| C-H | FC(F)(F)C1C[CH]CCC1 + hydrogen atom, [H] | 4.304 |
| C-H | FC(F)(F)C1CC[CH]CC1 + hydrogen atom, [H] | 4.307 |

trifluoromethoxycyclohexane, FC(F)(F)OC1CCCCC1

| bond | radicals formed | enthalpy of homolysis (eV) |
| --- | --- | --- |
| C-F | fluorine atom, [F] + F[C](F)OC1CCCCC1 | 5.547 |
| C-O | F[C](F)F + [O]C1CCCCC1 | 4.595 |
| C-O | [O]C(F)(F)F + [CH]1CCCCC1 | 4.391 |
| C-H | FC(F)(F)O[C]1CCCCC1 + hydrogen atom, [H] | 4.295 |
| C-H | FC(F)(F)OC1[CH]CCCC1 + hydrogen atom, [H] | 4.364 |
| C-H | FC(F)(F)OC1C[CH]CCC1 + hydrogen atom, [H] | 4.298 |
| C-H | FC(F)(F)OC1CC[CH]CC1 + hydrogen atom, [H] | 4.311 |

(4-(trifluoromethyl)phenyl)cyclohexane, FC(F)(F)c1ccc(C2CCCCC2)cc1

| bond | radicals formed | enthalpy of homolysis (eV) |
| --- | --- | --- |
| C-F | fluorine atom, [F] + F[C](F)c1ccc(C2CCCCC2)cc1 | 5.190 |
| C-C | F[C](F)F + [c]1ccc(C2CCCCC2)cc1 | 4.823 |
| C-C | FC(F)(F)c1cc[c]cc1 + [CH]1CCCCC1 | 4.465 |
| C-H | FC(F)(F)c1[c]cc(C2CCCCC2)cc1 + hydrogen atom, [H] | 4.935 |
| C-H | FC(F)(F)c1c[c]c(C2CCCCC2)cc1 + hydrogen atom, [H] | 4.878 |
| C-H | FC(F)(F)c1ccc([C]2CCCCC2)cc1 + hydrogen atom, [H] | 3.822 |
| C-H | FC(F)(F)c1ccc(C2[CH]CCCC2)cc1 + hydrogen atom, [H] | 4.290 |
| C-H | FC(F)(F)c1ccc(C2C[CH]CCC2)cc1 + hydrogen atom, [H] | 4.294 |
| C-H | FC(F)(F)c1ccc(C2CC[CH]CC2)cc1 + hydrogen atom, [H] | 4.298 |

FC(F)C1CCC(Cl)CC1

| bond | radicals formed | enthalpy of homolysis (eV) |
| --- | --- | --- |
| C-F | fluorine atom, [F] + F[CH]C1CCC(Cl)CC1 | 5.280 |
| C-C | F[CH]F + ClC1CC[CH]CC1 | 4.130 |
| C-Cl | FC(F)C1CC[CH]CC1 + chlorine atom, [Cl] | 3.743 |
| C-H | F[C](F)C1CCC(Cl)CC1 + hydrogen atom, [H] | 4.398 |
| C-H | FC(F)[C]1CCC(Cl)CC1 + hydrogen atom, [H] | 4.301 |
| C-H | FC(F)C1[CH]CC(Cl)CC1 + hydrogen atom, [H] | 4.322 |
| C-H | FC(F)C1C[CH]C(Cl)CC1 + hydrogen atom, [H] | 4.262 |
| C-H | FC(F)C1CC[C](Cl)CC1 + hydrogen atom, [H] | 4.194 |